Isomers, computed (gas phase, 298.15 K, machine-learned potential, ±0.2 kcal/mol):

C10H9NO:

isomer: enthalpy above the lowest of these (kcal/mol)
C=C(/C=C/CC#N)c1ccco1: 0.0
C=C(/C=C\CC#N)c1ccco1: 1.2

C6H11NO3:

COC(=O)[C@H]1C[N@]1CCO: 0.0
COC(=O)[C@H]1C[N@@]1CCO: 0.6

C7H6N2O3:

C=C/C=C(\CC#N)C(=O)[N+](=O)[O-]: 0.0
C=C/C=C(/CC#N)C(=O)[N+](=O)[O-]: 1.9

C14H18O2:

CC(C)C(=O)/C=C/[C@H](O)Cc1ccccc1: 0.0
CC(C)C(=O)/C=C\[C@H](O)Cc1ccccc1: 0.8